## Calculated effects of one substituent (gas phase, 298.15 K, ±0.5 kcal/mol)

### Bond dissociation enthalpy

substituent,molecule,product,bond dissociation enthalpy (kcal/mol)
vinyl,C=CC(Cl)CCOC,C=C[CH]CCOC + [Cl],72.0
4-nitrophenyl,COCCC(Cl)c1ccc([N+](=O)[O-])cc1,COCC[CH]c1ccc([N+](=O)[O-])cc1 + [Cl],72.2
trimethylsilyl,COCCC(Cl)[Si](C)(C)C,COCC[CH][Si](C)(C)C + [Cl],82.7
2-hydroxyethyl,COCCC(Cl)CCO,COCC[CH]CCO + [Cl],84.4
H,COCCCCl,[CH2]CCOC + [Cl],85.8
ethyl,CCC(Cl)CCOC,CC[CH]CCOC + [Cl],86.8

### Proton affinity

substituent,molecule,product,proton affinity (kcal/mol)
difluoromethyl,NCC(F)CC(F)F,[NH3+]CC(F)CC(F)F,215.5
H,CC(F)CN,CC(F)C[NH3+],216.0
trifluoromethoxy,NCC(F)COC(F)(F)F,[NH3+]CC(F)COC(F)(F)F,216.4
ethynyl,C#CCC(F)CN,C#CCC(F)C[NH3+],219.7
allyl,C=CCCC(F)CN,C=CCCC(F)C[NH3+],221.6
4-methylphenyl,Cc1ccc(CC(F)CN)cc1,Cc1ccc(CC(F)C[NH3+])cc1,226.1

substituent,molecule,product,proton affinity (kcal/mol)
cyano,N#CN1CCN(C(F)(F)F)CC1,N#CN1CC[NH+](C(F)(F)F)CC1,194.2
nitro,O=[N+]([O-])N1CCN(C(F)(F)F)CC1,O=[N+]([O-])N1CC[NH+](C(F)(F)F)CC1,194.7
formyl,O=CN1CCN(C(F)(F)F)CC1,O=CN1CC[NH+](C(F)(F)F)CC1,198.1
trifluoromethyl,FC(F)(F)N1CCN(C(F)(F)F)CC1,FC(F)(F)N1CC[NH+](C(F)(F)F)CC1,198.4
fluoro,FN1CCN(C(F)(F)F)CC1,FN1CC[NH+](C(F)(F)F)CC1,198.7
chloro,FC(F)(F)N1CCN(Cl)CC1,FC(F)(F)[NH+]1CCN(Cl)CC1,199.7
carboxy,O=C(O)N1CCN(C(F)(F)F)CC1,O=C(O)N1CC[NH+](C(F)(F)F)CC1,200.5
acetyl,CC(=O)N1CCN(C(F)(F)F)CC1,CC(=O)N1CC[NH+](C(F)(F)F)CC1,201.1
ethynyl,C#CN1CCN(C(F)(F)F)CC1,C#CN1CC[NH+](C(F)(F)F)CC1,201.3
bromo,FC(F)(F)N1CCN(Br)CC1,FC(F)(F)[NH+]1CCN(Br)CC1,201.7
mercapto,FC(F)(F)N1CCN(S)CC1,FC(F)(F)[NH+]1CCN(S)CC1,202.4
methoxycarbonyl,COC(=O)N1CCN(C(F)(F)F)CC1,COC(=O)N1CC[NH+](C(F)(F)F)CC1,202.7
acetoxy,CC(=O)ON1CCN(C(F)(F)F)CC1,CC(=O)ON1CC[NH+](C(F)(F)F)CC1,202.7
vinyl,C=CN1CCN(C(F)(F)F)CC1,C=CN1CC[NH+](C(F)(F)F)CC1,204.1
methylthio,CSN1CCN(C(F)(F)F)CC1,CSN1CC[NH+](C(F)(F)F)CC1,204.4
hydroxy,ON1CCN(C(F)(F)F)CC1,ON1CC[NH+](C(F)(F)F)CC1,204.5
amino,NN1CCN(C(F)(F)F)CC1,NN1CC[NH+](C(F)(F)F)CC1,204.8
methylsulfonyl,CS(=O)(=O)N1CCN(C(F)(F)F)CC1,CS(=O)(=O)N1CC[NH+](C(F)(F)F)CC1,204.9
phenyl,FC(F)(F)N1CCN(c2ccccc2)CC1,FC(F)(F)[NH+]1CCN(c2ccccc2)CC1,206.1
H,FC(F)(F)N1CCNCC1,FC(F)(F)[NH+]1CCNCC1,206.4
methoxy,CON1CCN(C(F)(F)F)CC1,CON1CC[NH+](C(F)(F)F)CC1,206.5
methyl,CN1CCN(C(F)(F)F)CC1,CN1CC[NH+](C(F)(F)F)CC1,206.6
carbamoyl,NC(=O)N1CCN(C(F)(F)F)CC1,NC(=O)N1CC[NH+](C(F)(F)F)CC1,207.1
dimethylamino,CN(C)N1CCN(C(F)(F)F)CC1,CN(C)N1CC[NH+](C(F)(F)F)CC1,207.1
ethyl,CCN1CCN(C(F)(F)F)CC1,CCN1CC[NH+](C(F)(F)F)CC1,207.5
cyclopropyl,FC(F)(F)N1CCN(C2CC2)CC1,FC(F)(F)[NH+]1CCN(C2CC2)CC1,207.5
hydroxymethyl,OCN1CCN(C(F)(F)F)CC1,OCN1CC[NH+](C(F)(F)F)CC1,208.2
benzyl,FC(F)(F)N1CCN(Cc2ccccc2)CC1,FC(F)(F)[NH+]1CCN(Cc2ccccc2)CC1,208.2
isopropyl,CC(C)N1CCN(C(F)(F)F)CC1,CC(C)N1CC[NH+](C(F)(F)F)CC1,208.7
aminomethyl,NCN1CCN(C(F)(F)F)CC1,NCN1CC[NH+](C(F)(F)F)CC1,209.0
tert-butyl,CC(C)(C)N1CCN(C(F)(F)F)CC1,CC(C)(C)N1CC[NH+](C(F)(F)F)CC1,209.5